Computed bond strengths (gas phase, 298.15 K, ±1.8 kJ/mol)

C#CC=NN:

bond,radicals formed,bond dissociation enthalpy (kJ/mol)
C-C,[C]#C + [CH]=NN,545.7
N-N,C#CC=[N] + [NH2] (amino radical),285.1
C-H,[C]#CC=NN + [H] (hydrogen atom),516.9
C-H,C#C[C]=NN + [H] (hydrogen atom),420.3
N-H,C#CC=N[NH] + [H] (hydrogen atom),377.5

CC#CC=NN:

bond,radicals formed,bond dissociation enthalpy (kJ/mol)
C-C,[CH3] (methyl radical) + [C]#CC=NN,487.7
C-C,[C]#CC + [CH]=NN,546.6
N-N,CC#CC=[N] + [NH2] (amino radical),282.2
C-H,[CH2]C#CC=NN + [H] (hydrogen atom),364.8
C-H,CC#C[C]=NN + [H] (hydrogen atom),418.4
N-H,CC#CC=N[NH] + [H] (hydrogen atom),374.3

CC(=O)CC=NN:

bond,radicals formed,bond dissociation enthalpy (kJ/mol)
C-C,[CH3] (methyl radical) + NN=CC[C]=O,357.5
C-C,C[C]=O (acetyl radical) + [CH2]C=NN,281.9
C-C,[CH2]C(C)=O + [CH]=NN,368.1
N-N,CC(=O)CC=[N] + [NH2] (amino radical),264.1
C-H,[CH2]C(=O)CC=NN + [H] (hydrogen atom),405.4
C-H,CC(=O)[CH]C=NN + [H] (hydrogen atom),341.2
C-H,CC(=O)C[C]=NN + [H] (hydrogen atom),427.7
N-H,CC(=O)CC=N[NH] + [H] (hydrogen atom),381.8

CC(C)(C)C=NN:

bond,radicals formed,bond dissociation enthalpy (kJ/mol)
C-C,[CH3] (methyl radical) + C[C](C)C=NN,295.5
C-C,C[C](C)C (tert-butyl radical) + [CH]=NN,377.9
N-N,CC(C)(C)C=[N] + [NH2] (amino radical),255.2
C-H,[CH2]C(C)(C)C=NN + [H] (hydrogen atom),427.7
C-H,CC(C)(C)[C]=NN + [H] (hydrogen atom),420.3
N-H,CC(C)(C)C=N[NH] + [H] (hydrogen atom),376.3

CCC=NN:

bond,radicals formed,bond dissociation enthalpy (kJ/mol)
C-C,[CH3] (methyl radical) + [CH2]C=NN,305.5
C-C,[CH2]C (ethyl radical) + [CH]=NN,386.9
N-N,CCC=[N] + [NH2] (amino radical),256.2
C-H,[CH2]CC=NN + [H] (hydrogen atom),425.4
C-H,C[CH]C=NN + [H] (hydrogen atom),346.2
C-H,CC[C]=NN + [H] (hydrogen atom),419.6
N-H,CCC=N[NH] + [H] (hydrogen atom),374.9

COC(=O)C=NN:

bond,radicals formed,bond dissociation enthalpy (kJ/mol)
C-O,[CH3] (methyl radical) + NN=CC([O])=O,378.9
C-O,C[O] (methoxy radical) + NN=C[C]=O,422.4
C-C,CO[C]=O + [CH]=NN,411.9
N-N,COC(=O)C=[N] + [NH2] (amino radical),289.3
C-H,[CH2]OC(=O)C=NN + [H] (hydrogen atom),414.2
C-H,COC(=O)[C]=NN + [H] (hydrogen atom),449.9
N-H,COC(=O)C=N[NH] + [H] (hydrogen atom),396.3

COC=NN:

bond,radicals formed,bond dissociation enthalpy (kJ/mol)
C-O,[CH3] (methyl radical) + NN=C[O],207.4
C-O,C[O] (methoxy radical) + [CH]=NN,401.2
N-N,COC=[N] + [NH2] (amino radical),268.0
C-H,[CH2]OC=NN + [H] (hydrogen atom),408.4
C-H,CO[C]=NN + [H] (hydrogen atom),441.2
N-H,COC=N[NH] + [H] (hydrogen atom),360.0

COCC=NN:

bond,radicals formed,bond dissociation enthalpy (kJ/mol)
C-O,[CH3] (methyl radical) + NN=CC[O],350.2
C-O,C[O] (methoxy radical) + [CH2]C=NN,284.8
C-C,[CH2]OC + [CH]=NN,372.5
N-N,COCC=[N] + [NH2] (amino radical),260.5
C-H,[CH2]OCC=NN + [H] (hydrogen atom),402.6
C-H,CO[CH]C=NN + [H] (hydrogen atom),335.9
C-H,COC[C]=NN + [H] (hydrogen atom),425.8
N-H,COCC=N[NH] + [H] (hydrogen atom),380.4